Enthalpies of isomers, computed (isolated molecules, 298.15 K, from a machine-learned potential, ±0.3 kcal/mol):

C6H8F3NO

isomer: ΔH relative to the lowest isomer listed (kcal/mol)
C=CCN/C=C\OC(F)(F)F: 0.0
C=CCN/C=C/OC(F)(F)F: 1.9

C6H9NO2

O=C[C@H]1CCN(C=O)C1: 0.0
C#CCOC(=O)[C@H](C)N: 33.5
C#C[C@H](N)C(=O)OCC: 33.5
C#CN1CCO[C@H](O)C1: 52.8
C#C[C@H]1CN(O)CCO1: 83.4